Relaxed molecules, calculated positions (Å). Atoms in the order of the SMILES, hydrogens last

{"atoms": ["N", "C", "C", "C", "C", "C", "O", "C", "C", "C", "C", "C", "Cl", "C", "C", "H", "H", "H", "H", "H", "H", "H", "H", "H", "H", "H", "H"],
 "positions": [[-2.784, -1.617, -1.205], [-2.325, -0.738, -0.611], [-1.697, 0.328, 0.171], [-0.651, -0.235, 1.145], [-1.29, -1.148, 2.182], [-2.193, -0.448, 3.16], [-2.368, 0.746, 3.191], [0.471, -0.979, 0.408], [1.149, -0.133, -0.634], [2.003, 0.905, -0.256], [2.599, 1.727, -1.203], [2.336, 1.506, -2.55], [3.075, 2.526, -3.738], [1.495, 0.48, -2.955], [0.906, -0.333, -1.992], [-2.466, 0.868, 0.719], [-1.227, 1.026, -0.522], [-0.226, 0.628, 1.66], [-0.522, -1.656, 2.772], [-1.864, -1.948, 1.702], [-2.7, -1.106, 3.888], [0.058, -1.876, -0.06], [1.202, -1.312, 1.148], [2.209, 1.074, 0.794], [3.26, 2.528, -0.908], [1.305, 0.323, -4.005], [0.244, -1.13, -2.303]]}

Bonds of each atom but hydrogen, with their lengths:
N1: C2 1.156
C2: N1 1.156, C3 1.464
C3: C2 1.464, C4 1.536, H16 1.088, H17 1.090
C4: C3 1.536, C5 1.522, C8 1.535, H18 1.091
C5: C4 1.522, C6 1.504, H19 1.094, H20 1.095
C6: C5 1.504, O7 1.207, H21 1.105
O7: C6 1.207
C8: C4 1.535, C9 1.504, H22 1.093, H23 1.092
C9: C8 1.504, C10 1.396, C15 1.394
C10: C9 1.396, C11 1.388, H24 1.083
C11: C10 1.388, C12 1.390, H25 1.080
C12: C11 1.390, Cl13 1.731, C14 1.387
Cl13: C12 1.731
C14: C12 1.387, C15 1.391, H26 1.079
C15: C9 1.394, C14 1.391, H27 1.082

Double bond: C6=O7
Triple bond: N1#C2
Aromatic bonds: C9:C10, C9:C15, C10:C11, C11:C12, C12:C14, C14:C15

SMILES: N#CC[C@@H](CC=O)Cc1ccc(Cl)cc1

---

{"atoms": ["C", "C", "C", "C", "C", "C", "O", "O", "H", "H", "H", "H"],
 "positions": [[-3.37, 2.052, 1.128], [-2.408, 1.355, 0.912], [-1.317, 0.56, 0.665], [-0.355, -0.136, 0.443], [0.797, -0.985, 0.19], [1.636, -0.524, -0.982], [1.437, 0.433, -1.672], [2.681, -1.361, -1.151], [-4.214, 2.669, 1.312], [1.446, -1.029, 1.067], [0.486, -2.012, -0.009], [3.181, -1.022, -1.904]]}

Bonds of each atom but hydrogen, with their lengths:
C1: C2 1.207, H9 1.062
C2: C1 1.207, C3 1.372
C3: C2 1.372, C4 1.208
C4: C3 1.208, C5 1.453
C5: C4 1.453, C6 1.513, H10 1.092, H11 1.091
C6: C5 1.513, O7 1.196, O8 1.350
O7: C6 1.196
O8: C6 1.350, H12 0.965

Double bond: C6=O7
Triple bonds: C1#C2, C3#C4

SMILES: C#CC#CCC(=O)O

---

{"atoms": ["N", "C", "C", "C", "C", "C", "C", "C", "O", "O", "O", "H", "H", "H", "H", "H", "H", "H", "H", "H", "H", "H", "H", "H"],
 "positions": [[-0.61, -2.421, 1.134], [-1.266, -1.299, 0.467], [-0.571, 0.012, 0.789], [-1.226, 1.245, 0.171], [-0.164, 2.353, 0.272], [1.194, 1.63, 0.444], [0.9, 0.127, 0.323], [1.025, -0.333, -1.099], [0.77, 0.288, -2.103], [1.45, -1.615, -1.151], [1.486, -2.083, -2.511], [-1.213, -3.231, 1.127], [0.225, -2.685, 0.626], [-2.291, -1.238, 0.835], [-1.331, -1.416, -0.624], [-0.543, 0.117, 1.877], [-2.155, 1.505, 0.677], [-1.462, 1.044, -0.875], [-0.169, 2.985, -0.613], [-0.357, 2.993, 1.13], [1.931, 1.955, -0.288], [1.607, 1.819, 1.432], [1.557, -0.487, 0.937], [1.21, -1.264, -2.976]]}

Bonds of each atom but hydrogen, with their lengths:
N1: C2 1.461, H12 1.010, H13 1.012
C2: N1 1.461, C3 1.518, H14 1.091, H15 1.099
C3: C2 1.518, C4 1.527, C7 1.547, H16 1.093
C4: C3 1.527, C5 1.538, H17 1.089, H18 1.091
C5: C4 1.538, C6 1.548, H19 1.088, H20 1.088
C6: C5 1.548, C7 1.536, H21 1.088, H22 1.087
C7: C3 1.547, C6 1.536, C8 1.500, H23 1.089
C8: C7 1.500, O9 1.208, O10 1.352
O9: C8 1.208
O10: C8 1.352, O11 1.439
O11: O10 1.439, H24 0.981

Double bond: C8=O9

SMILES: NC[C@@H]1CCC[C@@H]1C(=O)OO

---

{"atoms": ["N", "C", "C", "O", "C", "O", "C", "Si", "H", "H", "H", "H", "H", "H", "H", "H", "H", "H", "H"],
 "positions": [[-0.522, -1.652, 0.35], [0.389, -1.483, 1.476], [0.37, -0.047, 1.959], [0.657, 0.827, 0.864], [-0.418, 1.259, 0.169], [-1.554, 1.169, 0.561], [-0.006, 1.817, -1.149], [0.151, 0.455, -2.447], [-0.505, -2.606, 0.018], [-1.474, -1.437, 0.621], [0.168, -2.125, 2.338], [1.394, -1.729, 1.131], [-0.595, 0.217, 2.384], [1.151, 0.118, 2.695], [0.959, 2.315, -1.067], [-0.761, 2.528, -1.481], [1.257, -0.458, -2.115], [-1.115, -0.285, -2.574], [0.451, 1.12, -3.732]]}

Bonds of each atom but hydrogen, with their lengths:
N1: C2 1.458, H9 1.010, H10 1.013
C2: N1 1.458, C3 1.515, H11 1.097, H12 1.091
C3: C2 1.515, O4 1.430, H13 1.087, H14 1.086
O4: C3 1.430, C5 1.351
C5: O4 1.351, O6 1.205, C7 1.489
O6: C5 1.205
C7: C5 1.489, Si8 1.888, H15 1.089, H16 1.089
Si8: C7 1.888, H17 1.472, H18 1.472, H19 1.478

Double bond: C5=O6

SMILES: NCCOC(=O)C[SiH3]